## Reaction enthalpies from bond strengths, computed (isolated molecules, 298.15 K, bond dissociation enthalpies in kcal/mol, ±0.5 kcal/mol)

O=C(O)CC(=O)OCC1CC1 + OO -> O=C(O)CO + O=C(O)OCC1CC1; broken C-C in O=C(O)CC(=O)OCC1CC1 87.4, O-O in OO 50.1; formed C-O in O=C(O)CO 90.6, C-O in O=C(O)OCC1CC1 111.6; ΔH 137.5 - 202.2 = -64.7 kcal/mol

O=C(O)CC(=O)OCS + BrBr -> O=C(CBr)OCS + O=C(O)Br; broken C-C in O=C(O)CC(=O)OCS 86.0, Br-Br in BrBr 46.0; formed C-Br in O=C(CBr)OCS 62.6, C-Br in O=C(O)Br 68.8; ΔH 132.0 - 131.4 = 0.6 kcal/mol